Conformers, computed (gas phase, atoms numbered as in the SMILES, hydrogens last, from a machine-learned potential, ±0.1 kcal/mol):

CC[C@H](C)OC(=O)CCCl

conformer	shape	relative energy (kcal/mol)
1	C1-C2-C3-C4 -177°; C2-C3-O5-C6 -155°; C3-O5-C6-O7 1°; O5-C6-C8-C9 -179°; C6-C8-C9-Cl10 -179°	0.00
2	C1-C2-C3-C4 -177°; C2-C3-O5-C6 -150°; C3-O5-C6-O7 -1°; O5-C6-C8-C9 -131°; C6-C8-C9-Cl10 67°	0.07
3	C1-C2-C3-C4 -177°; C2-C3-O5-C6 -155°; C3-O5-C6-O7 -2°; O5-C6-C8-C9 -44°; C6-C8-C9-Cl10 -61°	0.25
4	C1-C2-C3-C4 -178°; C2-C3-O5-C6 -156°; C3-O5-C6-O7 2°; O5-C6-C8-C9 44°; C6-C8-C9-Cl10 62°	0.49
5	C1-C2-C3-C4 -65°; C2-C3-O5-C6 -155°; C3-O5-C6-O7 1°; O5-C6-C8-C9 -179°; C6-C8-C9-Cl10 -180°	0.59

CC[C@H](C)OC(=O)CCl

conformer	shape	relative energy (kcal/mol)
1	C1-C2-C3-C4 -178°; C2-C3-O5-C6 -154°; C3-O5-C6-O7 -3°; O5-C6-C8-Cl9 -66°	0.00
2	C1-C2-C3-C4 -177°; C2-C3-O5-C6 -155°; C3-O5-C6-O7 1°; O5-C6-C8-Cl9 -179°	0.14
3	C1-C2-C3-C4 -66°; C2-C3-O5-C6 -83°; C3-O5-C6-O7 -1°; O5-C6-C8-Cl9 -180°	0.64
4	C1-C2-C3-C4 -67°; C2-C3-O5-C6 -80°; C3-O5-C6-O7 -4°; O5-C6-C8-Cl9 -71°	0.68
5	C1-C2-C3-C4 -65°; C2-C3-O5-C6 -156°; C3-O5-C6-O7 1°; O5-C6-C8-Cl9 -178°	0.69